Conformers (calculated, isolated molecules, atoms numbered as in the SMILES, hydrogens last, ±0.1 kcal/mol):

**CCC(=O)/N=C/C1CC1**

conformer: shape, ΔE (kcal/mol)
1: C1-C2-C3-O4 -5°; C2-C3-N5-C6 -142°; N5-C6-C7-C8 147°, 0.00
2: C1-C2-C3-O4 4°; C2-C3-N5-C6 142°; N5-C6-C7-C8 -33°, 0.19
3: C1-C2-C3-O4 -101°; C2-C3-N5-C6 145°; N5-C6-C7-C8 35°, 1.12

**CCC(=O)/N=C\C1CC1**

1: C1-C2-C3-O4 -1°; C2-C3-N5-C6 -110°; N5-C6-C7-C8 -149°, 0.00
2: C1-C2-C3-O4 97°; C2-C3-N5-C6 -119°; N5-C6-C7-C8 142°, 1.06

**CCC(=O)/N=C\C=O**

1: C1-C2-C3-O4 -5°; C2-C3-N5-C6 -110°; N5-C6-C7-O8 -179°, 0.00
2: C1-C2-C3-O4 -18°; C2-C3-N5-C6 -100°; N5-C6-C7-O8 14°, 0.83
3: C1-C2-C3-O4 -85°; C2-C3-N5-C6 116°; N5-C6-C7-O8 179°, 1.05

15
CCC(=O)/N=C\C=O conformer 1, 0.00 kcal/mol
C 0.7337 -2.2029 0.5190
C -0.2802 -1.2647 -0.1077
C -0.4188 0.0288 0.6530
O 0.1326 0.2769 1.6976
N -1.3631 0.9163 0.0875
C -1.0058 1.9964 -0.4772
C 0.4128 2.4222 -0.6869
O 0.6763 3.4764 -1.2115
H 0.8003 -3.1237 -0.0563
H 1.7195 -1.7443 0.5538
H 0.4501 -2.4489 1.5391
H -0.0195 -1.0164 -1.1399
H -1.2724 -1.7168 -0.1571
H -1.7610 2.6766 -0.8611
H 1.1956 1.7240 -0.3523

15
CCC(=O)/N=C\C=O conformer 2, 0.83 kcal/mol
C -0.0657 1.2949 -1.8651
C -0.5866 1.0192 -0.4663
C -0.7635 -0.4562 -0.2181
O -0.8334 -1.3015 -1.0732
N -1.0270 -0.7891 1.1364
C -0.1223 -1.2161 1.9132
C 1.3285 -1.3282 1.5340
O 1.7776 -0.7938 0.5503
H -0.7436 0.8924 -2.6135
H 0.9052 0.8254 -2.0076
H 0.0377 2.3660 -2.0259
H 0.0802 1.4188 0.2985
H -1.5607 1.4872 -0.3054
H -0.3937 -1.5123 2.9236
H 1.9673 -1.9068 2.2191

15
CCC(=O)/N=C\C=O conformer 3, 1.05 kcal/mol
C 1.7216 1.2103 1.2349
C 0.3019 0.6594 1.0918
C -0.0507 0.5155 -0.3650
O -0.4875 1.4111 -1.0483
N 0.3295 -0.7242 -0.9245
C -0.5223 -1.5581 -1.3625
C -2.0065 -1.3976 -1.2634
O -2.7528 -2.2246 -1.7277
H 2.4464 0.5316 0.7897
H 1.8027 2.1763 0.7409
H 1.9709 1.3385 2.2857
H 0.2218 -0.3068 1.5893
H -0.4174 1.3483 1.5304
H -0.1813 -2.4761 -1.8326
H -2.3762 -0.5037 -0.7388

**CCC(=O)/N=C/CC(C)=O**

1: C1-C2-C3-O4 4°; C2-C3-N5-C6 129°; N5-C6-C7-C8 123°; C6-C7-C8-C9 -175°, 0.00
2: C1-C2-C3-O4 -7°; C2-C3-N5-C6 -132°; N5-C6-C7-C8 0°; C6-C7-C8-C9 76°, 0.58
3: C1-C2-C3-O4 -118°; C2-C3-N5-C6 -122°; N5-C6-C7-C8 -114°; C6-C7-C8-C9 -178°, 0.71

**CCC(=O)/N=C/N**

1: C1-C2-C3-O4 1°; C2-C3-N5-C6 173°; N5-C6-N7-H14 0°, 0.00
2: C1-C2-C3-O4 117°; C2-C3-N5-C6 166°; N5-C6-N7-H14 0°, 0.87
3: C1-C2-C3-O4 -110°; C2-C3-N5-C6 177°; N5-C6-N7-H14 178°, 0.90

15
CCC(=O)/N=C/N conformer 1, 0.00 kcal/mol
C -0.0167 0.6211 -2.6175
C -0.2763 0.9169 -1.1537
C 0.1728 -0.1841 -0.2312
O 0.7089 -1.1987 -0.6290
N -0.0896 0.1124 1.1251
C 0.1513 -0.8627 1.9288
N -0.0207 -0.7426 3.2519
H -0.5391 -0.2805 -2.9304
H -0.3503 1.4491 -3.2403
H 1.0440 0.4594 -2.7958
H -1.3356 1.0901 -0.9530
H 0.2296 1.8278 -0.8272
H 0.5054 -1.8311 1.5784
H -0.3386 0.1327 3.6258
H 0.1548 -1.5098 3.8681

15
CCC(=O)/N=C/N conformer 2, 0.87 kcal/mol
C -0.0034 1.7200 -1.3725
C -0.9069 0.4906 -1.4310
C -0.9424 -0.2312 -0.1108
O -1.9575 -0.3494 0.5464
N 0.3165 -0.7516 0.2614
C 0.3875 -1.1176 1.4924
N 1.4928 -1.6801 1.9999
H 1.0098 1.4350 -1.0985
H 0.0265 2.2174 -2.3400
H -0.3709 2.4343 -0.6367
H -0.5247 -0.2058 -2.1787
H -1.9265 0.7626 -1.6926
H -0.4440 -0.9922 2.1845
H 2.2911 -1.8147 1.4068
H 1.5520 -1.9171 2.9694

15
CCC(=O)/N=C/N conformer 3, 0.90 kcal/mol
C -1.7780 -0.7413 -1.2227
C -1.2319 -1.2100 0.1249
C 0.2140 -0.8238 0.2791
O 1.1157 -1.6385 0.2598
N 0.3909 0.5724 0.4130
C 1.6117 0.9275 0.6115
N 1.9567 2.2147 0.7456
H -1.6698 0.3366 -1.3215
H -1.2423 -1.2184 -2.0424
H -2.8326 -0.9933 -1.3155
H -1.7974 -0.7382 0.9291
H -1.3056 -2.2905 0.2220
H 2.4235 0.2048 0.6788
H 2.9023 2.4791 0.9342
H 1.2430 2.9191 0.7043

**CCC(=O)/N=C\N**

1: C1-C2-C3-O4 0°; C2-C3-N5-C6 180°; N5-C6-N7-H14 0°; hydrogen bond N7-H···O4 1.88 Å, 0.00
2: C1-C2-C3-O4 -105°; C2-C3-N5-C6 -177°; N5-C6-N7-H14 180°; hydrogen bond N7-H···O4 1.87 Å, 0.75

15
CCC(=O)/N=C\N conformer 1, 0.00 kcal/mol
C 0.2857 -1.5556 -1.9458
C -0.2489 -0.2162 -1.4784
C -0.0252 0.0440 -0.0114
O 0.5346 -0.7787 0.7077
N -0.5162 1.2794 0.3982
C -0.3799 1.6140 1.6465
N 0.1859 0.9189 2.6372
H 1.3588 -1.6256 -1.7812
H -0.1812 -2.3720 -1.3991
H 0.0892 -1.6935 -3.0076
H -1.3220 -0.1242 -1.6567
H 0.2041 0.6147 -2.0223
H -0.7728 2.5824 1.9399
H 0.5656 0.0097 2.4116
H 0.2222 1.3028 3.5613

15
CCC(=O)/N=C\N conformer 2, 0.75 kcal/mol
C 1.0706 1.4955 -1.3520
C 0.6122 1.5177 0.1058
C -0.2655 0.3304 0.3949
O -1.4832 0.4511 0.5085
N 0.4418 -0.8647 0.4759
C -0.2239 -1.9640 0.6720
N -1.5421 -2.1220 0.8105
H 1.6131 0.5766 -1.5646
H 0.2154 1.5558 -2.0240
H 1.7246 2.3400 -1.5600
H 0.0449 2.4207 0.3189
H 1.4811 1.4722 0.7611
H 0.3525 -2.8819 0.7338
H -1.9244 -3.0365 0.9516
H -2.1172 -1.2909 0.7678